Conformers of CC(=O)N[C@@H]1C[C@H](NC(=O)N2CCCCC2)CCC[C@H]1C, calculated (gas phase, atoms numbered as in the SMILES, hydrogens last, from a machine-learned potential, ±0.4 kJ/mol)

conformer: shape | energy above the lowest (kJ/mol)
1: C1-C2-N4-C5 179°; C2-N4-C5-C6 -157°; C6-C7-N8-C9 162°; C7-N8-C9-O10 -12°; N8-C9-N11-C12 28° | 0.0
2: C1-C2-N4-C5 175°; C2-N4-C5-C6 -141°; C6-C7-N8-C9 74°; C7-N8-C9-O10 10°; N8-C9-N11-C12 -6° | 2.0
3: C1-C2-N4-C5 175°; C2-N4-C5-C6 -105°; C6-C7-N8-C9 64°; C7-N8-C9-O10 11°; N8-C9-N11-C12 -173° | 6.5
4: C1-C2-N4-C5 -178°; C2-N4-C5-C6 -140°; C6-C7-N8-C9 170°; C7-N8-C9-O10 127°; N8-C9-N11-C12 175° | 6.6
5: C1-C2-N4-C5 -175°; C2-N4-C5-C6 60°; C6-C7-N8-C9 73°; C7-N8-C9-O10 10°; N8-C9-N11-C12 7° | 11.2